Calculated isomers (isolated molecules, 298.15 K)

C4H7ClO (±0.7 kJ/mol):

isomer: enthalpy above the lowest of these (kJ/mol)
- C/C(=C/O)CCl: 3
- C/C(=C\O)CCl: 0

C7H10O4 (±0.9 kJ/mol):

- CC(=O)CC/C(O)=C\C(=O)O: 18
- CC(=O)CC/C(O)=C/C(=O)O: 0

C11H14O2 (±2 kJ/mol):

- CO[C@H]1CC[C@@H]1Oc1ccccc1: 196
- CC(C)CC(=O)c1cccc(O)c1: 29
- CCc1cccc(COC(C)=O)c1: 5
- CCC[C@H](C=O)Oc1ccccc1: 109
- CC[C@H](OC(C)=O)c1ccccc1: 0

C8H15NO3Si (±2 kJ/mol):

- CO[C@H]1C(=O)NC(=O)[C@H]1[Si](C)(C)C: 55
- C[Si](C)(C)C(=O)CCC(=O)C(N)=O: 92
- C[Si](C)(C)[C@H]1C(=O)N[C@@H]1CC(=O)O: 51
- C[Si](C)(C)[C@H]1C(=O)NC(=O)[C@@H]1CO: 0

C7H7NO2 (±1.9 kJ/mol):

- Cc1cccnc1C(=O)O: 0
- CC(=O)c1cccnc1O: 30
- COc1cccnc1C=O: 158
- C=Cc1coc(C(C)=O)n1: 154
- O=Cc1nc(C2CC2)co1: 226
- CC(=O)c1ncccc1O: 39
- O=Cc1coc(C2CC2)n1: 200
- COc1ncccc1C=O: 113

C6H11NO3S (±2 kJ/mol):

- COC(=O)CNC(=O)CSC: 31
- CS[C@H](CC(N)=O)OC(C)=O: 0
- COC(=O)CC(=S)OCCN: 122
- CN(C)CC(=O)SCC(=O)O: 83

C6H12S2 (±0.8 kJ/mol):

- CS[C@H]1CCC[C@@H]1S: 1
- CS[C@H]1CCC[C@H]1S: 0

C15H29N3O2 (±1.3 kJ/mol):

- N[C@H]1CCC[C@H]2C[C@H](C/C=N/O)CCNC[C@@]21CCO: 0
- N[C@H]1CCC[C@H]2C[C@@H](C/C=N/O)CCNC[C@]21CCO: 39
- N[C@H]1CCC[C@H]2C[C@@H](C/C=N/O)CCNC[C@@]21CCO: 19
- N[C@H]1CCC[C@H]2C[C@H](C/C=N\O)CCNC[C@]21CCO: 33